## Enthalpies of homolysis (computed, gas phase, 298.15 K, ±0.6 kcal/mol)

### C[Si](C)(C)C(O)CC1CO1

bond: radicals formed, enthalpy of homolysis (kcal/mol)
C-C: C[Si](C)(C)[CH]O + [CH2]C1CO1, 80.1
C-Si: C[Si](C)C + O[CH]CC1CO1, 80.2
C-H: C[Si](C)(C)[C](O)CC1CO1 + [H], 87.7
C-O: C[Si](C)(C)[CH]CC1CO1 + [OH], 90.0
C-Si: [CH3] + C[Si](C)C(O)CC1CO1, 93.0
O-H: C[Si](C)(C)C([O])CC1CO1 + [H], 94.4
C-C: [CH2]C(O)[Si](C)(C)C + [CH]1CO1, 94.9
C-H: C[Si](C)(C)C(O)[CH]C1CO1 + [H], 95.6
C-H: [CH2][Si](C)(C)C(O)CC1CO1 + [H], 101.0
C-H: C[Si](C)(C)C(O)C[C]1CO1 + [H], 102.0
C-H: C[Si](C)(C)C(O)CC1[CH]O1 + [H], 104.1

### C[Si](C)(C)C(O)CCc1ccccc1

C-C: [CH2]C(O)[Si](C)(C)C + [CH2]c1ccccc1, 74.9
C-C: C[Si](C)(C)[CH]O + [CH2]Cc1ccccc1, 81.4
C-Si: C[Si](C)C + O[CH]CCc1ccccc1, 81.5
C-H: C[Si](C)(C)[C](O)CCc1ccccc1 + [H], 86.9
C-O: C[Si](C)(C)[CH]CCc1ccccc1 + [OH], 87.5
C-H: C[Si](C)(C)C(O)C[CH]c1ccccc1 + [H], 88.4
C-Si: [CH3] + C[Si](C)C(O)CCc1ccccc1, 92.7
O-H: C[Si](C)(C)C([O])CCc1ccccc1 + [H], 93.7
C-H: C[Si](C)(C)C(O)[CH]Cc1ccccc1 + [H], 96.7
C-H: [CH2][Si](C)(C)C(O)CCc1ccccc1 + [H], 100.8
C-C: [CH2]CC(O)[Si](C)(C)C + [c]1ccccc1, 102.5
C-H: C[Si](C)(C)C(O)CCc1[c]cccc1 + [H], 111.7
C-H: C[Si](C)(C)C(O)CCc1c[c]ccc1 + [H], 112.4
C-H: C[Si](C)(C)C(O)CCc1cc[c]cc1 + [H], 112.8

### C[Si](C)(C)C(O)CS(C)(=O)=O

C-S: C[Si](C)(C)C(O)C[S](=O)=O + [CH3], 71.6
C-S: [CH2]C(O)[Si](C)(C)C + C[S](=O)=O, 72.4
C-Si: C[Si](C)C + CS(=O)(=O)C[CH]O, 80.7
C-H: C[Si](C)(C)[C](O)CS(C)(=O)=O + [H], 86.5
C-C: C[Si](C)(C)[CH]O + [CH2]S(C)(=O)=O, 87.0
C-O: C[Si](C)(C)[CH]CS(C)(=O)=O + [OH], 89.1
C-Si: [CH3] + C[Si](C)C(O)CS(C)(=O)=O, 93.7
O-H: C[Si](C)(C)C([O])CS(C)(=O)=O + [H], 95.8
C-H: C[Si](C)(C)C(O)[CH]S(C)(=O)=O + [H], 97.9
C-H: [CH2][Si](C)(C)C(O)CS(C)(=O)=O + [H], 100.9
C-H: [CH2]S(=O)(=O)CC(O)[Si](C)(C)C + [H], 104.9

### C[Si](C)(C)C(O)Cc1ccc(Cl)cc1

C-C: C[Si](C)(C)[CH]O + [CH2]c1ccc(Cl)cc1, 69.9
C-Si: C[Si](C)C + O[CH]Cc1ccc(Cl)cc1, 83.0
C-H: C[Si](C)(C)C(O)[CH]c1ccc(Cl)cc1 + [H], 87.6
C-H: C[Si](C)(C)[C](O)Cc1ccc(Cl)cc1 + [H], 89.4
C-O: C[Si](C)(C)[CH]Cc1ccc(Cl)cc1 + [OH], 90.2
C-Si: [CH3] + C[Si](C)C(O)Cc1ccc(Cl)cc1, 93.0
O-H: C[Si](C)(C)C([O])Cc1ccc(Cl)cc1 + [H], 94.6
C-Cl: C[Si](C)(C)C(O)Cc1cc[c]cc1 + [Cl], 97.1
C-H: [CH2][Si](C)(C)C(O)Cc1ccc(Cl)cc1 + [H], 101.4
C-C: [CH2]C(O)[Si](C)(C)C + Clc1cc[c]cc1, 102.2
C-H: C[Si](C)(C)C(O)Cc1[c]cc(Cl)cc1 + [H], 112.9
C-H: C[Si](C)(C)C(O)Cc1c[c]c(Cl)cc1 + [H], 114.3